## Bonds broken and formed, computed (gas phase, 298.15 K, bond dissociation enthalpies in kJ/mol, ±2 kJ/mol)

O=C(c1ccco1)C1CC1 + ClCl -> Clc1ccco1 + O=C(Cl)C1CC1; broken C-C in O=C(c1ccco1)C1CC1 449, Cl-Cl in ClCl 242; formed C-Cl in Clc1ccco1 423, C-Cl in O=C(Cl)C1CC1 353; ΔH 691 - 776 = -85 kJ/mol

C=Cc1cscc1C(C)(C)C + OO -> C=C(O)c1cscc1C(C)(C)C + O; broken C-H in C=Cc1cscc1C(C)(C)C 424, O-O in OO 210; formed C-O in C=C(O)c1cscc1C(C)(C)C 418, H-O in O 496; ΔH 634 - 914 = -280 kJ/mol

O=C(c1ccccc1)N(C(=O)n1cccn1)c1ncc[nH]1 + CCl -> C + O=C(c1ccccc1)N(C(=O)n1cccn1)c1ncc(Cl)[nH]1; broken H-C in O=C(c1ccccc1)N(C(=O)n1cccn1)c1ncc[nH]1 505, C-Cl in CCl 350; formed H-C in C 438, C-Cl in O=C(c1ccccc1)N(C(=O)n1cccn1)c1ncc(Cl)[nH]1 423; ΔH 855 - 861 = -6 kJ/mol